## Proton affinities (calculated, gas phase, 298.15 K, from a machine-learned potential, ±0.5 kcal/mol)

### CCc1cccc(NCO)c1

{"ion_formed": "CCc1cccc([NH2+]CO)c1", "atom": "N", "proton_affinity_kcal_per_mol": 217.0}

### CCc1cccc(NCS)c1

{"ion_formed": "CCc1cccc([NH2+]CS)c1", "atom": "N", "proton_affinity_kcal_per_mol": 216.7}

### CCc1cccc(NCSC)c1

{"ion_formed": "CCc1cccc([NH2+]CSC)c1", "atom": "N", "proton_affinity_kcal_per_mol": 220.9}

### CCc1cccc(NC[N+](=O)[O-])c1

{"ion_formed": "CCc1cccc([NH2+]C[N+](=O)[O-])c1", "atom": "N", "proton_affinity_kcal_per_mol": 203.5}

### CCc1cccc(NCc2ccccc2)c1

{"ion_formed": "CCc1cccc([NH2+]Cc2ccccc2)c1", "atom": "N", "proton_affinity_kcal_per_mol": 225.2}

### CN(C)CNc1cccc(Br)c1

{"ion_formed": "C[NH+](C)CNc1cccc(Br)c1", "atom": "N", "proton_affinity_kcal_per_mol": 228.7}
{"ion_formed": "CN(C)C[NH2+]c1cccc(Br)c1", "atom": "N", "proton_affinity_kcal_per_mol": 219.1}